## Bond lengths and angles of CC[P@](C)[C@@H]1CC[C@H](SCNC)c2nccnc21, calculated (gas phase, atoms numbered as in the SMILES, hydrogens last)

bond: length (Å)
C1-C2: 1.524
C2-P3: 1.840
P3-C4: 1.837
P3-C5: 1.875
C5-C6: 1.539
C6-C7: 1.522
C7-C8: 1.524
C8-S9: 1.834
S9-C10: 1.844
C10-N11: 1.435
N11-C12: 1.453
C8-C13: 1.500
C13:N14: 1.335
N14:C15: 1.333
C15:C16: 1.386
C16:N17: 1.333
N17:C18: 1.337
C18-C5: 1.503
C18:C13: 1.409

angle: value (degrees)
C1-C2-P3: 112.9
C2-P3-C4: 99.5
C2-P3-C5: 104.9
C4-P3-C5: 100.6
P3-C5-C6: 106.1
P3-C5-C18: 115.7
C6-C5-C18: 113.8
C5-C6-C7: 112.8
C6-C7-C8: 110.3
C7-C8-S9: 109.0
C7-C8-C13: 110.1
S9-C8-C13: 111.5
C8-S9-C10: 102.0
S9-C10-N11: 117.1